## Calculated tautomers (gas phase, 298.15 K, ±1.4 to 3 kJ/mol)

{"tautomer_a": "Nc1nc(C2CC2)c[nH]1", "tautomer_b": "N=c1[nH]cc(C2CC2)[nH]1", "delta_h_a_to_b_kj_per_mol": 40, "delta_g_a_to_b_kj_per_mol": 39, "b_at_equilibrium": "<1"}
{"tautomer_a": "Nc1nc(C2CC2)c[nH]1", "tautomer_b": "Nc1ncc(C2CC2)[nH]1", "delta_h_a_to_b_kj_per_mol": 0, "delta_g_a_to_b_kj_per_mol": 0, "b_at_equilibrium": 52}
{"tautomer_a": "CCNC(=O)C(N)C(C)(C)C", "tautomer_b": "CCNC(O)C(=N)C(C)(C)C", "delta_h_a_to_b_kj_per_mol": 105, "delta_g_a_to_b_kj_per_mol": 104, "b_at_equilibrium": "<1"}
{"tautomer_a": "CCNC(=O)C(N)C(C)(C)C", "tautomer_b": "CCN=C(O)C(N)C(C)(C)C", "delta_h_a_to_b_kj_per_mol": 58, "delta_g_a_to_b_kj_per_mol": 59, "b_at_equilibrium": "<1"}
{"tautomer_a": "CCNC(=O)C(N)C(C)(C)C", "tautomer_b": "CCNC(O)=C(N)C(C)(C)C", "delta_h_a_to_b_kj_per_mol": 116, "delta_g_a_to_b_kj_per_mol": 116, "b_at_equilibrium": "<1"}
{"tautomer_a": "COC(=O)c1ccc(C(N)=O)s1", "tautomer_b": "COC(=O)c1ccc(C(=N)O)s1", "delta_h_a_to_b_kj_per_mol": 48, "delta_g_a_to_b_kj_per_mol": 49, "b_at_equilibrium": "<1"}
{"tautomer_a": "CC(=O)Nc1cccc(CCc2ccccc2)c1", "tautomer_b": "C=C(O)Nc1cccc(CCc2ccccc2)c1", "delta_h_a_to_b_kj_per_mol": 101, "delta_g_a_to_b_kj_per_mol": 104, "b_at_equilibrium": "<1"}
{"tautomer_a": "CC(=O)Nc1cccc(CCc2ccccc2)c1", "tautomer_b": "CC(O)=Nc1cccc(CCc2ccccc2)c1", "delta_h_a_to_b_kj_per_mol": 44, "delta_g_a_to_b_kj_per_mol": 45, "b_at_equilibrium": "<1"}
{"tautomer_a": "CC(=O)Cc1ccc2ccnc(S(N)(=O)=O)c2c1", "tautomer_b": "C=C(O)Cc1ccc2ccnc(S(N)(=O)=O)c2c1", "delta_h_a_to_b_kj_per_mol": 50, "delta_g_a_to_b_kj_per_mol": 52, "b_at_equilibrium": "<1"}
{"tautomer_a": "CC(=O)Cc1ccc2ccnc(S(N)(=O)=O)c2c1", "tautomer_b": "CC(O)=Cc1ccc2ccnc(S(N)(=O)=O)c2c1", "delta_h_a_to_b_kj_per_mol": 34, "delta_g_a_to_b_kj_per_mol": 36, "b_at_equilibrium": "<1"}
{"tautomer_a": "CC(=O)c1ncccc1C(=O)O", "tautomer_b": "C=C(O)c1ncccc1C(=O)O", "delta_h_a_to_b_kj_per_mol": 48, "delta_g_a_to_b_kj_per_mol": 48, "b_at_equilibrium": "<1"}
{"tautomer_a": "O=Cc1nnn[nH]1", "tautomer_b": "O=Cc1nn[nH]n1", "delta_h_a_to_b_kj_per_mol": 4, "delta_g_a_to_b_kj_per_mol": 3, "b_at_equilibrium": 21}
{"tautomer_a": "O=Cc1nnn[nH]1", "tautomer_b": "OC=C1N=NN=N1", "delta_h_a_to_b_kj_per_mol": 91, "delta_g_a_to_b_kj_per_mol": 91, "b_at_equilibrium": "<1"}
{"tautomer_a": "CC(C)c1cccc(F)n1", "tautomer_b": "CC(C)=C1C=CC=C(F)N1", "delta_h_a_to_b_kj_per_mol": 114, "delta_g_a_to_b_kj_per_mol": 108, "b_at_equilibrium": "<1"}